Proton affinities (calculated, isolated molecules, 298.15 K, ±2 kJ/mol)

N#CC(COC(F)(F)F)[N+](=O)[O-]

ion formed: atom, proton affinity (kJ/mol)
- [NH+]#CC(COC(F)(F)F)[N+](=O)[O-]: N, 729.2

N#CC(COC(F)(F)F)c1cccs1

- [NH+]#CC(COC(F)(F)F)c1cccs1: N, 791.2
- N#CC(C[OH+]C(F)(F)F)c1cccs1: O, 693.9

N#CC(COc1ccccc1)c1ccc(N)cc1

- N#CC(COc1ccccc1)c1ccc([NH3+])cc1: N, 869.9
- [NH+]#CC(COc1ccccc1)c1ccc(N)cc1: N, 835.3
- N#CC(C[OH+]c1ccccc1)c1ccc(N)cc1: O, 815.8

N#CC(CS)B(O)O

- [NH+]#CC(CS)B(O)O: N, 812.6
- N#CC(C[SH2+])B(O)O: S, 785.0
- N#CC(CS)B(O)[OH2+]: O, 735.8

N#CC(CS)c1ccc(C(F)(F)F)cc1

- [NH+]#CC(CS)c1ccc(C(F)(F)F)cc1: N, 790.8
- N#CC(C[SH2+])c1ccc(C(F)(F)F)cc1: S, 770.9

N#CC(CS)c1ccc(N)cc1

- N#CC(CS)c1ccc([NH3+])cc1: N, 862.7
- [NH+]#CC(CS)c1ccc(N)cc1: N, 825.1
- N#CC(C[SH2+])c1ccc(N)cc1: S, 809.2

N#CC(C[N+](=O)[O-])C(=O)O

- [NH+]#CC(C[N+](=O)[O-])C(=O)O: N, 767.7
- N#CC(C[N+](=O)[O-])C(O)=[OH+]: O, 760.0

N#CC(Cc1ccc(F)cc1)C(=O)O

- [NH+]#CC(Cc1ccc(F)cc1)C(=O)O: N, 793.0
- N#CC(Cc1ccc(F)cc1)C(O)=[OH+]: O, 780.3
- N#CC(Cc1ccc(F)cc1)C(=O)[OH2+]: O, 705.8

N#CC(Cc1ccc(N)cc1)C1CO1

- N#CC(Cc1ccc([NH3+])cc1)C1CO1: N, 884.3
- [NH+]#CC(Cc1ccc(N)cc1)C1CO1: N, 814.9
- N#CC(Cc1ccc(N)cc1)C1C[OH+]1: O, 811.5

N#CC(Cc1ccc([N+](=O)[O-])cc1)OC(F)(F)F

- [NH+]#CC(Cc1ccc([N+](=O)[O-])cc1)OC(F)(F)F: N, 748.7
- N#CC(Cc1ccc([N+](=O)[O-])cc1)[OH+]C(F)(F)F: O, 658.6

N#CC(Cc1ccccc1)c1ccc(N)cc1

- N#CC(Cc1ccccc1)c1ccc([NH3+])cc1: N, 871.8
- [NH+]#CC(Cc1ccccc1)c1ccc(N)cc1: N, 837.5

N#CC(Cc1cccs1)C(F)(F)F

- [NH+]#CC(Cc1cccs1)C(F)(F)F: N, 771.6